**Geometry (calculated, isolated molecules, Å, at the energy minimum)**

17
C3H7N3O4
C 0.333 0.041 -0.254
O -2.033 -1.518 -1.223
H -0.649 2.233 0.686
N -1.202 -1.679 -2.097
H 0.706 -1.614 -2.428
H -0.232 -1.937 0.365
H 0.992 1.902 3.085
C 0.422 -1.470 -0.364
O 0.319 0.434 1.015
H -0.650 1.828 3.022
N 0.174 2.207 2.580
H 1.121 2.326 0.750
H 1.444 -1.780 -0.149
C 0.239 1.890 1.209
O -1.392 -1.686 -3.296
N 0.105 -1.948 -1.688
O 0.303 0.773 -1.211

Structure: NCOC(=O)CN[N+](=O)[O-]

22
C7H12O3
O -0.250 -0.239 1.210
H 2.636 -0.400 -0.420
C 0.536 0.905 0.821
C 0.900 0.866 -0.651
O -2.110 0.806 0.478
H -1.829 -1.912 2.159
H -2.637 -3.404 0.285
C -1.557 -0.159 0.937
O -1.490 -2.238 -0.881
C 1.671 2.135 -0.994
C -2.113 -2.446 0.129
H -3.308 -1.269 1.432
H 1.956 -0.397 -2.048
H 1.142 -1.286 -0.763
H -0.019 1.810 1.065
H 1.430 0.844 1.440
C 1.703 -0.382 -0.988
H 2.591 2.198 -0.410
H 1.079 3.028 -0.795
H -0.032 0.855 -1.220
C -2.248 -1.456 1.261
H 1.947 2.140 -2.048

Structure: CC(C)COC(=O)CC=O

34
C15H17NO
H -1.758 2.081 3.191
H -2.527 -0.837 2.177
C -0.990 3.129 1.476
H 1.659 0.500 -3.236
H -1.355 -1.613 1.382
H -2.584 -1.132 -1.916
C -1.560 -1.422 -1.727
H 3.178 1.528 -1.588
H 2.100 -2.444 -1.065
C -0.177 3.065 0.356
C 1.929 -0.050 -2.334
C 0.514 1.887 0.067
H 2.554 0.470 -0.320
C -0.448 0.847 2.026
C 2.305 0.963 -1.260
H 0.259 -3.889 -0.286
H -2.092 -3.240 -0.711
C -0.520 -0.608 -2.162
N -1.649 -1.326 2.309
H -0.736 0.317 -2.680
H 0.278 -0.933 2.969
C 0.808 -0.963 -1.927
H -0.055 3.912 -0.303
C 0.037 -2.969 -0.809
C -1.125 2.026 2.316
C 0.374 0.780 0.897
H 2.822 -0.636 -2.562
C -0.662 -0.392 2.859
C -1.285 -2.605 -1.048
C 1.073 -2.153 -1.249
H -0.988 -0.106 3.859
H 0.866 -0.154 0.666
H -1.517 4.047 1.699
O 1.274 1.923 -1.066

Structure: NCc1cccc(OCCc2ccccc2)c1

40
C14H16F3N5O2
C -0.261 -2.436 -0.867
H 0.724 -0.874 -1.914
C -1.687 1.320 1.919
H 5.207 2.886 -0.173
H -1.271 -1.356 1.531
C 2.063 3.617 0.029
H -2.581 -1.007 -0.387
H 0.296 -3.233 1.037
H 0.932 0.279 0.232
N -0.554 1.276 -1.590
N 2.446 1.583 1.218
C -2.734 1.299 2.515
H -1.022 2.061 -1.147
F -1.844 -3.795 -2.683
C -0.228 -1.143 1.294
N -2.325 -0.102 -0.759
C -0.302 -1.126 -1.638
H -0.976 1.207 -2.510
H 0.271 -3.185 -1.453
H 1.367 4.382 -0.286
H 1.449 -2.098 0.343
N 3.336 3.744 -0.335
C 3.727 1.728 0.877
F -1.222 -5.069 -1.074
C 4.165 2.794 0.102
C -1.967 -3.993 -1.364
H -2.726 0.604 -0.155
H 0.302 -1.015 2.238
C -0.113 0.136 0.485
N -0.497 1.320 1.269
C 0.187 2.529 1.242
C 0.384 -2.291 0.498
C 1.618 2.536 0.791
O -1.618 -2.924 -0.646
H -0.876 -1.255 -2.556
C -0.879 0.058 -0.857
O -0.324 3.565 1.607
H 4.418 0.974 1.229
H -3.653 1.288 3.044
F -3.229 -4.282 -1.102

Structure: C#CN(C(=O)c1cnccn1)[C@H]1CC[C@@H](OC(F)(F)F)CC1(N)N

25
C11H10N2O2
O 0.404 -1.516 1.963
N 0.795 3.147 -5.775
C 1.495 1.488 -2.764
H -0.876 -0.199 2.920
H -1.665 -1.546 2.077
C -0.009 0.690 -1.040
H 1.520 -1.110 0.349
N 0.258 -2.792 4.235
H -2.089 1.078 -1.399
C -0.796 -1.259 2.671
H -1.242 0.212 0.685
C 0.624 2.622 -4.757
C -0.886 1.824 -2.998
C 0.574 -0.847 0.800
H 0.269 -3.335 5.078
H 2.497 1.620 -3.146
O -1.812 -1.972 4.680
H 2.140 0.528 -0.978
H 1.026 -2.823 3.592
C -1.084 1.192 -1.781
C -0.280 0.014 0.232
C 0.408 1.970 -3.499
C 1.285 0.863 -1.547
C -0.834 -2.048 3.965
H -1.724 2.203 -3.564

Structure: N#Cc1ccc(/C=C/OCC(N)=O)cc1